Effects of one substituent, computed (isolated molecules, 298.15 K, machine-learned potential, ±0.6 kcal/mol):

Bond dissociation enthalpy:

{"substituent": "aminomethyl", "molecule": "C#CCC(O)CCN", "product": "C#CC[C](O)CCN + [H]", "bond_dissociation_enthalpy_kcal_per_mol": 92.2}
{"substituent": "acetoxy", "molecule": "C#CCC(O)COC(C)=O", "product": "C#CC[C](O)COC(C)=O + [H]", "bond_dissociation_enthalpy_kcal_per_mol": 92.2}
{"substituent": "methylsulfonyl", "molecule": "C#CCC(O)CS(C)(=O)=O", "product": "C#CC[C](O)CS(C)(=O)=O + [H]", "bond_dissociation_enthalpy_kcal_per_mol": 92.5}
{"substituent": "chloro", "molecule": "C#CCC(O)CCl", "product": "C#CC[C](O)CCl + [H]", "bond_dissociation_enthalpy_kcal_per_mol": 94.1}
{"substituent": "hydroxymethyl", "molecule": "C#CCC(O)CCO", "product": "C#CC[C](O)CCO + [H]", "bond_dissociation_enthalpy_kcal_per_mol": 94.3}
{"substituent": "isopropyl", "molecule": "C#CCC(O)CC(C)C", "product": "C#CC[C](O)CC(C)C + [H]", "bond_dissociation_enthalpy_kcal_per_mol": 94.4}
{"substituent": "phosphono", "molecule": "C#CCC(O)CP(=O)(O)O", "product": "C#CC[C](O)CP(=O)(O)O + [H]", "bond_dissociation_enthalpy_kcal_per_mol": 94.6}
{"substituent": "nitro", "molecule": "C#CCC(O)C[N+](=O)[O-]", "product": "C#CC[C](O)C[N+](=O)[O-] + [H]", "bond_dissociation_enthalpy_kcal_per_mol": 94.6}
{"substituent": "H", "molecule": "C#CCC(C)O", "product": "C#CC[C](C)O + [H]", "bond_dissociation_enthalpy_kcal_per_mol": 94.7}
{"substituent": "formyl", "molecule": "C#CCC(O)CC=O", "product": "C#CC[C](O)CC=O + [H]", "bond_dissociation_enthalpy_kcal_per_mol": 94.8}
{"substituent": "cyclopropyl", "molecule": "C#CCC(O)CC1CC1", "product": "C#CC[C](O)CC1CC1 + [H]", "bond_dissociation_enthalpy_kcal_per_mol": 94.9}
{"substituent": "carboxy", "molecule": "C#CCC(O)CC(=O)O", "product": "C#CC[C](O)CC(=O)O + [H]", "bond_dissociation_enthalpy_kcal_per_mol": 94.9}
{"substituent": "vinyl", "molecule": "C#CCC(O)CC=C", "product": "C#CC[C](O)CC=C + [H]", "bond_dissociation_enthalpy_kcal_per_mol": 95.0}
{"substituent": "phenyl", "molecule": "C#CCC(O)Cc1ccccc1", "product": "C#CC[C](O)Cc1ccccc1 + [H]", "bond_dissociation_enthalpy_kcal_per_mol": 95.0}
{"substituent": "peroxycarboxy", "molecule": "C#CCC(O)CC(=O)OO", "product": "C#CC[C](O)CC(=O)OO + [H]", "bond_dissociation_enthalpy_kcal_per_mol": 95.2}
{"substituent": "hydroxy", "molecule": "C#CCC(O)CO", "product": "C#CC[C](O)CO + [H]", "bond_dissociation_enthalpy_kcal_per_mol": 95.3}
{"substituent": "trifluoromethyl", "molecule": "C#CCC(O)CC(F)(F)F", "product": "C#CC[C](O)CC(F)(F)F + [H]", "bond_dissociation_enthalpy_kcal_per_mol": 95.4}
{"substituent": "nitrosooxy", "molecule": "C#CCC(O)CON=O", "product": "C#CC[C](O)CON=O + [H]", "bond_dissociation_enthalpy_kcal_per_mol": 95.4}
{"substituent": "fluoro", "molecule": "C#CCC(O)CF", "product": "C#CC[C](O)CF + [H]", "bond_dissociation_enthalpy_kcal_per_mol": 95.7}
{"substituent": "cyano", "molecule": "C#CCC(O)CC#N", "product": "C#CC[C](O)CC#N + [H]", "bond_dissociation_enthalpy_kcal_per_mol": 95.7}

{"substituent": "methylthio", "molecule": "CSCSC(=O)Cc1ccc(C#N)cc1", "product": "CS[CH]SC(=O)Cc1ccc(C#N)cc1 + [H]", "bond_dissociation_enthalpy_kcal_per_mol": 92.0}
{"substituent": "hydroxy", "molecule": "N#Cc1ccc(CC(=O)SCO)cc1", "product": "N#Cc1ccc(CC(=O)S[CH]O)cc1 + [H]", "bond_dissociation_enthalpy_kcal_per_mol": 92.6}
{"substituent": "H", "molecule": "CSC(=O)Cc1ccc(C#N)cc1", "product": "[CH2]SC(=O)Cc1ccc(C#N)cc1 + [H]", "bond_dissociation_enthalpy_kcal_per_mol": 95.9}
{"substituent": "hydroxymethyl", "molecule": "N#Cc1ccc(CC(=O)SCCO)cc1", "product": "N#Cc1ccc(CC(=O)S[CH]CO)cc1 + [H]", "bond_dissociation_enthalpy_kcal_per_mol": 96.9}
{"substituent": "trifluoromethoxy", "molecule": "N#Cc1ccc(CC(=O)SCOC(F)(F)F)cc1", "product": "N#Cc1ccc(CC(=O)S[CH]OC(F)(F)F)cc1 + [H]", "bond_dissociation_enthalpy_kcal_per_mol": 97.1}
{"substituent": "carboxymethyl", "molecule": "N#Cc1ccc(CC(=O)SCCC(=O)O)cc1", "product": "N#Cc1ccc(CC(=O)S[CH]CC(=O)O)cc1 + [H]", "bond_dissociation_enthalpy_kcal_per_mol": 97.7}
{"substituent": "fluoro", "molecule": "N#Cc1ccc(CC(=O)SCF)cc1", "product": "N#Cc1ccc(CC(=O)S[CH]F)cc1 + [H]", "bond_dissociation_enthalpy_kcal_per_mol": 98.8}

Esterification with methanol with CO:

{"substituent": "cyano", "molecule": "N#CN(C(=O)O)C1CO1", "product": "COC(=O)N(C#N)C1CO1 + O", "reaction_enthalpy_kcal_per_mol": -5.7}
{"substituent": "acetoxy", "molecule": "CC(=O)ON(C(=O)O)C1CO1", "product": "COC(=O)N(OC(C)=O)C1CO1 + O", "reaction_enthalpy_kcal_per_mol": -4.9}
{"substituent": "4-cyanophenyl", "molecule": "N#Cc1ccc(N(C(=O)O)C2CO2)cc1", "product": "COC(=O)N(c1ccc(C#N)cc1)C1CO1 + O", "reaction_enthalpy_kcal_per_mol": -4.9}
{"substituent": "H", "molecule": "O=C(O)NC1CO1", "product": "COC(=O)NC1CO1 + O", "reaction_enthalpy_kcal_per_mol": -4.5}
{"substituent": "methoxy", "molecule": "CON(C(=O)O)C1CO1", "product": "COC(=O)N(OC)C1CO1 + O", "reaction_enthalpy_kcal_per_mol": -4.1}
{"substituent": "2-thienyl", "molecule": "O=C(O)N(c1cccs1)C1CO1", "product": "COC(=O)N(c1cccs1)C1CO1 + O", "reaction_enthalpy_kcal_per_mol": -3.8}
{"substituent": "4-fluorophenyl", "molecule": "O=C(O)N(c1ccc(F)cc1)C1CO1", "product": "COC(=O)N(c1ccc(F)cc1)C1CO1 + O", "reaction_enthalpy_kcal_per_mol": -3.6}